Conformers (calculated, gas phase, atoms numbered as in the SMILES, hydrogens last, machine-learned potential, ±0.1 kcal/mol)

CC(=O)O[C@@H]1C(=O)N[C@@H]1C(C)C

conformer	shape	ΔE (kcal/mol)
1	C1-C2-O4-C5 177°; C2-O4-C5-C6 -154°; N8-C9-C10-C11 58°	0.00
2	C1-C2-O4-C5 176°; C2-O4-C5-C6 -153°; N8-C9-C10-C11 -180°	0.01
3	C1-C2-O4-C5 177°; C2-O4-C5-C6 -177°; N8-C9-C10-C11 -40°	0.92
4	C1-C2-O4-C5 176°; C2-O4-C5-C6 -156°; N8-C9-C10-C11 -174°	2.02

CC(=O)O[C@@H]1C(=O)N[C@@H]1C(F)F

conformer	shape	ΔE (kcal/mol)
1	C1-C2-O4-C5 -177°; C2-O4-C5-C6 -163°; N8-C9-C10-F11 -174°	0.00
2	C1-C2-O4-C5 179°; C2-O4-C5-C6 -165°; N8-C9-C10-F11 -174°	0.05
3	C1-C2-O4-C5 177°; C2-O4-C5-C6 170°; N8-C9-C10-F11 -53°	0.67
4	C1-C2-O4-C5 -175°; C2-O4-C5-C6 39°; N8-C9-C10-F11 80°	1.58

CC(=O)O[C@@H]1C(=O)N[C@H]1C1CC1

conformer	shape	ΔE (kcal/mol)
1	C1-C2-O4-C5 178°; C2-O4-C5-C6 171°; N8-C9-C10-C11 -38°	0.00
2	C1-C2-O4-C5 178°; C2-O4-C5-C6 177°; N8-C9-C10-C11 -93°	0.04
3	C1-C2-O4-C5 -175°; C2-O4-C5-C6 45°; N8-C9-C10-C11 -93°	0.60
4	C1-C2-O4-C5 -175°; C2-O4-C5-C6 44°; N8-C9-C10-C11 35°	0.90

CC(=O)O[C@@H]1C(=O)N[C@@H]1P(C)C

conformer	shape	ΔE (kcal/mol)
1	C1-C2-O4-C5 -176°; C2-O4-C5-C6 -172°; N8-C9-P10-C11 -33°	0.00
2	C1-C2-O4-C5 -179°; C2-O4-C5-C6 -173°; N8-C9-P10-C11 -33°	0.04
3	C1-C2-O4-C5 -178°; C2-O4-C5-C6 174°; N8-C9-P10-C11 52°	0.60
4	C1-C2-O4-C5 176°; C2-O4-C5-C6 -159°; N8-C9-P10-C11 -167°	2.15

CC(=O)O[C@@H]1NC(=O)[C@@H]1C(F)F

conformer	shape	ΔE (kcal/mol)
1	C1-C2-O4-C5 -179°; C2-O4-C5-N6 -70°; C7-C9-C10-F11 -172°	0.00
2	C1-C2-O4-C5 -180°; C2-O4-C5-N6 -68°; C7-C9-C10-F11 -48°	0.73
3	C1-C2-O4-C5 -176°; C2-O4-C5-N6 -161°; C7-C9-C10-F11 -165°	1.69

CC(=O)O[C@@H]1NC(=O)[C@H]1C(F)F

conformer	shape	ΔE (kcal/mol)
1	C1-C2-O4-C5 -179°; C2-O4-C5-N6 -70°; C7-C9-C10-F11 172°	0.00
2	C1-C2-O4-C5 -180°; C2-O4-C5-N6 -69°; C7-C9-C10-F11 -73°	1.95
3	C1-C2-O4-C5 176°; C2-O4-C5-N6 171°; C7-C9-C10-F11 -73°	2.16
4	C1-C2-O4-C5 179°; C2-O4-C5-N6 -170°; C7-C9-C10-F11 58°	3.02
5	C1-C2-O4-C5 178°; C2-O4-C5-N6 -176°; C7-C9-C10-F11 58°	3.03